# Bond strengths, calculated (gas phase, 298.15 K, ±0.5 kcal/mol)

## CS(=O)(=O)c1ncc(C2CC2)cn1

| bond | radicals formed | bond dissociation enthalpy (kcal/mol) |
| --- | --- | --- |
| C-S | [CH3] + O=[S](=O)c1ncc(C2CC2)cn1 | 73.0 |
| C-S | C[S](=O)=O + [c]1ncc(C2CC2)cn1 | 73.7 |
| C-C | CS(=O)(=O)c1nc[c]cn1 + [CH]1CC1 | 114.9 |
| C-H | [CH2]S(=O)(=O)c1ncc(C2CC2)cn1 + [H] | 105.0 |
| C-H | CS(=O)(=O)c1n[c]c(C2CC2)cn1 + [H] | 107.2 |
| C-H | CS(=O)(=O)c1ncc([C]2CC2)cn1 + [H] | 97.2 |
| C-H | CS(=O)(=O)c1ncc(C2[CH]C2)cn1 + [H] | 108.3 |

## CS(=O)(=O)c1ncc(CN)cn1

| bond | radicals formed | bond dissociation enthalpy (kcal/mol) |
| --- | --- | --- |
| C-S | [CH3] + NCc1cnc([S](=O)=O)nc1 | 74.0 |
| C-S | C[S](=O)=O + NCc1cn[c]nc1 | 74.3 |
| C-C | CS(=O)(=O)c1nc[c]cn1 + [CH2]N | 98.4 |
| C-N | [CH2]c1cnc(S(C)(=O)=O)nc1 + [NH2] | 74.0 |
| C-H | [CH2]S(=O)(=O)c1ncc(CN)cn1 + [H] | 105.1 |
| C-H | CS(=O)(=O)c1n[c]c(CN)cn1 + [H] | 107.1 |
| C-H | CS(=O)(=O)c1ncc([CH]N)cn1 + [H] | 79.2 |
| N-H | CS(=O)(=O)c1ncc(C[NH])cn1 + [H] | 100.5 |

## CS(=O)(=O)c1ncc(Cl)cn1

| bond | radicals formed | bond dissociation enthalpy (kcal/mol) |
| --- | --- | --- |
| C-S | [CH3] + O=[S](=O)c1ncc(Cl)cn1 | 74.4 |
| C-S | C[S](=O)=O + Clc1cn[c]nc1 | 73.8 |
| C-Cl | CS(=O)(=O)c1nc[c]cn1 + [Cl] | 96.6 |
| C-H | [CH2]S(=O)(=O)c1ncc(Cl)cn1 + [H] | 105.2 |
| C-H | CS(=O)(=O)c1n[c]c(Cl)cn1 + [H] | 109.1 |